# Computed reaction energies (isolated molecules, 298.15 K, ±0.03 eV)

reaction: type | ΔH (eV) | Gibbs energy of reaction (eV)
- CC(=O)CC(C)N + [H][H] (hydrogen) = CC(N)CC(C)O: hydrogenation of the C=O bond | -0.618 | -0.191
- CC(=O)CC(C)N + CN (methylamine) = CN=C(C)CC(C)N + O (water): imine formation with methylamine | 0.000 | 0.056
- CC(=O)CC(C)N + ClCl (chlorine) = CC(=O)CC(C)(N)Cl + Cl (hydrogen chloride): chlorination of a saturated carbon | -1.569 | -1.510
- CC(=O)CC(C)N + CO (methanol) = COC(C)(O)CC(C)N: addition of methanol to the carbonyl group | -0.470 | 0.146
- CC(=O)CC(N)C(C)(C)C + NO (hydroxylamine) = CC(CC(N)C(C)(C)C)=NO + O (water): oxime formation | -0.451 | -0.371
- CC(=O)CC(N)C(C)(C)C + CN (methylamine) = CN=C(C)CC(N)C(C)(C)C + O (water): imine formation with methylamine | 0.020 | 0.078
- CC(=O)CC(N)C(C)(C)C + C#N (hydrogen cyanide) = CC(O)(C#N)CC(N)C(C)(C)C: addition of hydrogen cyanide to the carbonyl group | -0.630 | -0.083
- CC(=O)CC(N)C(C)(C)C + ClCl (chlorine) = CC(=O)CC(N)(Cl)C(C)(C)C + Cl (hydrogen chloride): chlorination of a saturated carbon | -1.542 | -1.468
- CC(=O)CC(N)CC(N)=O + ClCl (chlorine) = CC(=O)CC(N)(Cl)CC(N)=O + Cl (hydrogen chloride): chlorination of a saturated carbon | -1.494 | -1.441
- CC(=O)CC(N)CC(N)=O + C#N (hydrogen cyanide) = CC(O)(C#N)CC(N)CC(N)=O: addition of hydrogen cyanide to the carbonyl group | -0.479 | 0.077
- CC(=O)CC(N)CC(N)=O + CN (methylamine) = CN=C(C)CC(N)CC(N)=O + O (water): imine formation with methylamine | -0.027 | 0.028
- CC(=O)CC(N)CC(N)=O + NO (hydroxylamine) = CC(CC(N)CC(N)=O)=NO + O (water): oxime formation | -0.411 | -0.344